A relaxed molecule: calculated positions (Å); atoms in no particular order

22
C6H13BO2
C 1.07 2.02 0.54
H 1.13 -4.34 0.52
H 0.72 -1.62 -1.49
B 0.46 -0.46 0.27
C -1.21 1.11 1.01
C 0.02 1.02 0.06
H 0.67 3.03 0.53
O -0.97 -3.51 0.46
H -0.79 2.40 -1.39
O 1.23 -3.51 0.03
C -0.01 -1.63 -0.67
H -1.62 2.12 0.95
H -1.23 0.72 -1.71
C -0.01 -2.97 -0.02
H -2.00 0.41 0.72
C -0.43 1.37 -1.36
H 1.95 2.01 -0.11
H 0.40 1.30 -2.06
H -0.94 0.91 2.04
H 1.40 1.79 1.55
H 1.14 -0.73 1.22
H -0.99 -1.44 -1.11

Bonds of each atom but hydrogen, with their lengths:
C1: C6 1.53, H7 1.09, H17 1.09, H20 1.09
B4: C6 1.56, C11 1.57, H21 1.20
C5: C6 1.56, H12 1.09, H15 1.09, H19 1.08
C6: C1 1.53, B4 1.56, C5 1.56, C16 1.53
O8: C14 1.20
O10: H2 0.97, C14 1.35
C11: H3 1.10, B4 1.57, C14 1.49, H22 1.09
C14: O8 1.20, O10 1.35, C11 1.49
C16: C6 1.53, H9 1.09, H13 1.09, H18 1.09

Double bond: O8=C14

SMILES: CC(C)(C)BCC(=O)O

Atoms in the order of the SMILES: C5, C6, C16, C1, B4, C11, C14, O8, O10